# Calculated bonds broken and formed (isolated molecules, 298.15 K, bond dissociation enthalpies in kcal/mol, ±0.5 kcal/mol)

NC(=O)CBCCl + chlorine, ClCl -> ClCBCCl + NC(=O)Cl; broken C-C in NC(=O)CBCCl 80.7, Cl-Cl in chlorine, ClCl 57.8; formed C-Cl in ClCBCCl 75.7, C-Cl in NC(=O)Cl 84.4; ΔH 138.5 - 160.1 = -21.6 kcal/mol

OCBC1CCC1 + chloromethane, CCl -> methane, C + OCBC1(Cl)CCC1; broken H-C in OCBC1CCC1 85.2, C-Cl in chloromethane, CCl 83.6; formed H-C in methane, C 104.7, C-Cl in OCBC1(Cl)CCC1 73.6; ΔH 168.8 - 178.3 = -9.5 kcal/mol